Isomers, computed (isolated molecules, 298.15 K)

C7H9N3O2 (±2 kJ/mol):

| isomer | relative enthalpy (kJ/mol) |
| --- | --- |
| C#COC[C@H](OC)c1c[nH]nn1 | 490.7 |
| COC(=O)c1ccncc1NN | 166.8 |
| COC(=O)[C@](N)(C#N)CCC#N | 127.3 |
| COc1ccnc(NC(C)=O)n1 | 32.7 |
| COc1nccc(NC(C)=O)n1 | 30.4 |
| COc1cc(N)nc(C(N)=O)c1 | 14.9 |
| Cc1nc(CO)cc(C(N)=O)n1 | 8.7 |
| CC(=O)Nc1c[nH]c(C(C)=O)n1 | 0.0 |

C14H11BrN6O3 (±1.4 kJ/mol):

| isomer | relative enthalpy (kJ/mol) |
| --- | --- |
| NCc1cc(Br)c(/C=N\O)c(C(=O)Oc2ccnc3nc[nH]c23)n1 | 4.4 |
| NCc1cc(Br)c(/C=N/O)c(C(=O)Oc2ccnc3nc[nH]c23)n1 | 0.0 |

C9H20N2 (±0.9 kJ/mol):

| isomer | relative enthalpy (kJ/mol) |
| --- | --- |
| C[C@H]1CC[C@@H](CN)[C@H]1N(C)C | 11.8 |
| C[C@H]1CC[C@H](CN)[C@@H]1N(C)C | 5.4 |
| C[C@H]1CC[C@H](CN)[C@H]1N(C)C | 3.2 |
| C[C@H]1CC[C@@H](CN)[C@@H]1N(C)C | 0.0 |

C16H12F2 (±1.2 kJ/mol):

| isomer | relative enthalpy (kJ/mol) |
| --- | --- |
| C=C(/C=C\c1ccc(F)cc1)c1ccc(F)cc1 | 11.8 |
| C=C(/C=C/c1ccc(F)cc1)c1ccc(F)cc1 | 0.0 |